Calculated bond lengths and angles (gas phase, atoms numbered as in the SMILES, hydrogens last)

**NNc1ncc(C[C@H](Oc2ccc(O)cc2)[C@H]2CC[C@@H](F)[C@H]2F)o1**

bond: length (Å)
N1-N2: 1.414
N2-C3: 1.370
C3:N4: 1.291
N4:C5: 1.401
C5:C6: 1.348
C6-C7: 1.486
C7-C8: 1.525
C8-O9: 1.433
O9-C10: 1.380
C10:C11: 1.387
C11:C12: 1.392
C12:C13: 1.390
C13-O14: 1.365
C13:C15: 1.392
C15:C16: 1.387
C8-C17: 1.516
C17-C18: 1.551
C18-C19: 1.543
C19-C20: 1.519
C20-F21: 1.377
C20-C22: 1.516
C22-F23: 1.394
C6:O24: 1.391
O24:C3: 1.347
C16:C10: 1.392
C22-C17: 1.519
N1-H25: 1.011
N1-H26: 1.016
N2-H27: 1.007
C5-H28: 1.074
C7-H29: 1.091
C7-H30: 1.093
C8-H31: 1.094
C11-H32: 1.081
C12-H33: 1.083
O14-H34: 0.959
C15-H35: 1.080
C16-H36: 1.081
C17-H37: 1.092
C18-H38: 1.087
C18-H39: 1.089
C19-H40: 1.087
C19-H41: 1.089
C20-H42: 1.093
C22-H43: 1.089

angle: value (degrees)
N1-N2-C3: 116.5
N2-C3-N4: 127.8
N2-C3-O24: 116.4
N4-C3-O24: 115.8
C3-N4-C5: 103.1
N4-C5-C6: 110.2
C5-C6-C7: 137.0
C5-C6-O24: 106.9
C7-C6-O24: 116.1
C6-C7-C8: 114.1
C7-C8-O9: 111.0
C7-C8-C17: 114.7
O9-C8-C17: 105.4
C8-O9-C10: 114.4

**NNc1ncc2c(c1O)NCO[C@H]2CCO**

bond: length (Å)
N1-N2: 1.424
N2-C3: 1.406
C3:N4: 1.331
N4:C5: 1.335
C5:C6: 1.387
C6:C7: 1.401
C7:C8: 1.392
C8-O9: 1.361
C7-N10: 1.378
N10-C11: 1.441
C11-O12: 1.404
O12-C13: 1.436
C13-C14: 1.522
C14-C15: 1.522
C15-O16: 1.416
C8:C3: 1.393
C13-C6: 1.515
N1-H17: 1.010
N1-H18: 1.015
N2-H19: 1.012
C5-H20: 1.083
O9-H21: 0.976
N10-H22: 1.007
C11-H23: 1.099
C11-H24: 1.086
C13-H25: 1.097
C14-H26: 1.091
C14-H27: 1.091
C15-H28: 1.095
C15-H29: 1.089
O16-H30: 0.962

angle: value (degrees)
N1-N2-C3: 114.3
N2-C3-N4: 115.2
N2-C3-C8: 121.3
N4-C3-C8: 123.4
C3-N4-C5: 117.7
N4-C5-C6: 124.2
C5-C6-C7: 117.3
C5-C6-C13: 123.0
C7-C6-C13: 119.6
C6-C7-C8: 119.3
C6-C7-N10: 120.3
C8-C7-N10: 120.4
C7-C8-O9: 117.7
C7-C8-C3: 118.1

**NNc1ncc2ncncc2n1**

bond: length (Å)
N1-N2: 1.399
N2-C3: 1.356
C3:N4: 1.378
N4:C5: 1.301
C5:C6: 1.425
C6:N7: 1.354
N7:C8: 1.313
C8:N9: 1.359
N9:C10: 1.313
C10:C11: 1.415
C11:N12: 1.359
N12:C3: 1.315
C11:C6: 1.397
N1-H13: 1.015
N1-H14: 1.013
N2-H15: 1.004
C5-H16: 1.084
C8-H17: 1.081
C10-H18: 1.083

angle: value (degrees)
N1-N2-C3: 122.1
N2-C3-N4: 113.2
N2-C3-N12: 119.2
N4-C3-N12: 127.6
C3-N4-C5: 116.5
N4-C5-C6: 122.1
C5-C6-N7: 121.0
C5-C6-C11: 116.0
N7-C6-C11: 122.9
C6-N7-C8: 115.4
N7-C8-N9: 127.2
C8-N9-C10: 116.9
N9-C10-C11: 121.9
C10-C11-N12: 121.5

**NNc1nccc(CC(=O)N2CC[C@H]3NCO[C@H](F)[C@H]3[C@@H]2N)n1**

bond: length (Å)
N1-N2: 1.404
N2-C3: 1.361
C3:N4: 1.343
N4:C5: 1.326
C5:C6: 1.391
C6:C7: 1.387
C7-C8: 1.507
C8-C9: 1.521
C9=O10: 1.220
C9-N11: 1.364
N11-C12: 1.453
C12-C13: 1.524
C13-C14: 1.535
C14-N15: 1.464
N15-C16: 1.431
C16-O17: 1.444
O17-C18: 1.377
C18-F19: 1.392
C18-C20: 1.525
C20-C21: 1.539
C21-N22: 1.451
C7:N23: 1.336
N23:C3: 1.340
C21-N11: 1.461
C20-C14: 1.534
N1-H24: 1.014
N1-H25: 1.015
N2-H26: 1.005
C5-H27: 1.083
C6-H28: 1.079
C8-H29: 1.091
C8-H30: 1.090
C12-H31: 1.085
C12-H32: 1.093
C13-H33: 1.090
C13-H34: 1.090
C14-H35: 1.091
N15-H36: 1.018
C16-H37: 1.085
C16-H38: 1.090
C18-H39: 1.088
C20-H40: 1.093
C21-H41: 1.089
N22-H42: 1.013
N22-H43: 1.011

angle: value (degrees)
N1-N2-C3: 122.8
N2-C3-N4: 115.5
N2-C3-N23: 117.7
N4-C3-N23: 126.8
C3-N4-C5: 115.3
N4-C5-C6: 123.2
C5-C6-C7: 116.6
C6-C7-C8: 120.8
C6-C7-N23: 121.7
C8-C7-N23: 117.4
C7-C8-C9: 114.5
C8-C9-O10: 120.1
C8-C9-N11: 117.5
O10-C9-N11: 122.4